Calculated bond strengths (gas phase, 298.15 K, from a machine-learned potential, ±0.5 kcal/mol)

**CC(N)(C#N)[N+](=O)[O-]**

{"bond": "N-H", "radicals_formed": "CC([NH])(C#N)[N+](=O)[O-] + hydrogen atom ([H])", "bond_dissociation_enthalpy_kcal_per_mol": 105.8}
{"bond": "C-H", "radicals_formed": "[CH2]C(N)(C#N)[N+](=O)[O-] + hydrogen atom ([H])", "bond_dissociation_enthalpy_kcal_per_mol": 104.3}
{"bond": "C-C", "radicals_formed": "C[C](N)[N+](=O)[O-] + [C]#N", "bond_dissociation_enthalpy_kcal_per_mol": 94.0}
{"bond": "C-N", "radicals_formed": "C[C](C#N)[N+](=O)[O-] + amino radical ([NH2])", "bond_dissociation_enthalpy_kcal_per_mol": 80.7}
{"bond": "C-C", "radicals_formed": "methyl radical ([CH3]) + N#C[C](N)[N+](=O)[O-]", "bond_dissociation_enthalpy_kcal_per_mol": 72.7}
{"bond": "C-N", "radicals_formed": "C[C](N)C#N + O=[N+][O-]", "bond_dissociation_enthalpy_kcal_per_mol": 41.9}

**CC(N)(Cl)C#N**

{"bond": "C-C", "radicals_formed": "C[C](N)Cl + [C]#N", "bond_dissociation_enthalpy_kcal_per_mol": 108.6}
{"bond": "N-H", "radicals_formed": "CC([NH])(Cl)C#N + hydrogen atom ([H])", "bond_dissociation_enthalpy_kcal_per_mol": 105.7}
{"bond": "C-H", "radicals_formed": "[CH2]C(N)(Cl)C#N + hydrogen atom ([H])", "bond_dissociation_enthalpy_kcal_per_mol": 103.4}
{"bond": "C-N", "radicals_formed": "C[C](Cl)C#N + amino radical ([NH2])", "bond_dissociation_enthalpy_kcal_per_mol": 78.9}
{"bond": "C-C", "radicals_formed": "methyl radical ([CH3]) + N#C[C](N)Cl", "bond_dissociation_enthalpy_kcal_per_mol": 78.6}
{"bond": "C-Cl", "radicals_formed": "C[C](N)C#N + chlorine atom ([Cl])", "bond_dissociation_enthalpy_kcal_per_mol": 67.1}

**CC(N)(N)C#N**

{"bond": "C-C", "radicals_formed": "C[C](N)N + [C]#N", "bond_dissociation_enthalpy_kcal_per_mol": 109.9}
{"bond": "C-H", "radicals_formed": "[CH2]C(N)(N)C#N + hydrogen atom ([H])", "bond_dissociation_enthalpy_kcal_per_mol": 102.9}
{"bond": "N-H", "radicals_formed": "CC([NH])(N)C#N + hydrogen atom ([H])", "bond_dissociation_enthalpy_kcal_per_mol": 102.7}
{"bond": "C-C", "radicals_formed": "methyl radical ([CH3]) + N#C[C](N)N", "bond_dissociation_enthalpy_kcal_per_mol": 73.1}
{"bond": "C-N", "radicals_formed": "C[C](N)C#N + amino radical ([NH2])", "bond_dissociation_enthalpy_kcal_per_mol": 72.4}

**CCC(C)(N)C#N**

{"bond": "C-C", "radicals_formed": "CC[C](C)N + [C]#N", "bond_dissociation_enthalpy_kcal_per_mol": 112.9}
{"bond": "C-H", "radicals_formed": "[CH2]C(N)(C#N)CC + hydrogen atom ([H])", "bond_dissociation_enthalpy_kcal_per_mol": 103.6}
{"bond": "N-H", "radicals_formed": "CCC(C)([NH])C#N + hydrogen atom ([H])", "bond_dissociation_enthalpy_kcal_per_mol": 102.8}
{"bond": "C-H", "radicals_formed": "[CH2]CC(C)(N)C#N + hydrogen atom ([H])", "bond_dissociation_enthalpy_kcal_per_mol": 101.2}
{"bond": "C-H", "radicals_formed": "C[CH]C(C)(N)C#N + hydrogen atom ([H])", "bond_dissociation_enthalpy_kcal_per_mol": 100.2}
{"bond": "C-C", "radicals_formed": "methyl radical ([CH3]) + [CH2]C(C)(N)C#N", "bond_dissociation_enthalpy_kcal_per_mol": 91.9}
{"bond": "C-N", "radicals_formed": "CC[C](C)C#N + amino radical ([NH2])", "bond_dissociation_enthalpy_kcal_per_mol": 77.5}
{"bond": "C-C", "radicals_formed": "CC[C](N)C#N + methyl radical ([CH3])", "bond_dissociation_enthalpy_kcal_per_mol": 74.9}
{"bond": "C-C", "radicals_formed": "ethyl radical ([CH2]C) + C[C](N)C#N", "bond_dissociation_enthalpy_kcal_per_mol": 74.0}

**CCC(N)(C#N)CCN**

{"bond": "C-C", "radicals_formed": "CC[C](N)CCN + [C]#N", "bond_dissociation_enthalpy_kcal_per_mol": 112.0}
{"bond": "N-H", "radicals_formed": "CCC([NH])(C#N)CCN + hydrogen atom ([H])", "bond_dissociation_enthalpy_kcal_per_mol": 102.9}
{"bond": "C-H", "radicals_formed": "[CH2]CC(N)(C#N)CCN + hydrogen atom ([H])", "bond_dissociation_enthalpy_kcal_per_mol": 102.1}
{"bond": "C-H", "radicals_formed": "CCC(N)(C#N)[CH]CN + hydrogen atom ([H])", "bond_dissociation_enthalpy_kcal_per_mol": 101.7}
{"bond": "N-H", "radicals_formed": "CCC(N)(C#N)CC[NH] + hydrogen atom ([H])", "bond_dissociation_enthalpy_kcal_per_mol": 99.9}
{"bond": "C-H", "radicals_formed": "C[CH]C(N)(C#N)CCN + hydrogen atom ([H])", "bond_dissociation_enthalpy_kcal_per_mol": 99.9}
{"bond": "C-H", "radicals_formed": "CCC(N)(C#N)C[CH]N + hydrogen atom ([H])", "bond_dissociation_enthalpy_kcal_per_mol": 91.7}
{"bond": "C-C", "radicals_formed": "methyl radical ([CH3]) + [CH2]C(N)(C#N)CCN", "bond_dissociation_enthalpy_kcal_per_mol": 90.8}
{"bond": "C-N", "radicals_formed": "[CH2]CC(N)(C#N)CC + amino radical ([NH2])", "bond_dissociation_enthalpy_kcal_per_mol": 85.8}
{"bond": "C-C", "radicals_formed": "[CH2]C(N)(C#N)CC + [CH2]N", "bond_dissociation_enthalpy_kcal_per_mol": 84.8}
{"bond": "C-N", "radicals_formed": "CC[C](C#N)CCN + amino radical ([NH2])", "bond_dissociation_enthalpy_kcal_per_mol": 77.5}
{"bond": "C-C", "radicals_formed": "CC[C](N)C#N + [CH2]CN", "bond_dissociation_enthalpy_kcal_per_mol": 75.3}
{"bond": "C-C", "radicals_formed": "ethyl radical ([CH2]C) + N#C[C](N)CCN", "bond_dissociation_enthalpy_kcal_per_mol": 71.6}

**CCCC(N)(C#N)OC**

{"bond": "C-C", "radicals_formed": "CCC[C](N)OC + [C]#N", "bond_dissociation_enthalpy_kcal_per_mol": 112.7}
{"bond": "N-H", "radicals_formed": "CCCC([NH])(C#N)OC + hydrogen atom ([H])", "bond_dissociation_enthalpy_kcal_per_mol": 104.1}
{"bond": "C-H", "radicals_formed": "[CH2]CCC(N)(C#N)OC + hydrogen atom ([H])", "bond_dissociation_enthalpy_kcal_per_mol": 102.2}
{"bond": "C-H", "radicals_formed": "CC[CH]C(N)(C#N)OC + hydrogen atom ([H])", "bond_dissociation_enthalpy_kcal_per_mol": 101.2}
{"bond": "C-H", "radicals_formed": "C[CH]CC(N)(C#N)OC + hydrogen atom ([H])", "bond_dissociation_enthalpy_kcal_per_mol": 99.0}
{"bond": "C-H", "radicals_formed": "[CH2]OC(N)(C#N)CCC + hydrogen atom ([H])", "bond_dissociation_enthalpy_kcal_per_mol": 97.7}
{"bond": "C-C", "radicals_formed": "ethyl radical ([CH2]C) + [CH2]C(N)(C#N)OC", "bond_dissociation_enthalpy_kcal_per_mol": 92.2}
{"bond": "C-C", "radicals_formed": "methyl radical ([CH3]) + [CH2]CC(N)(C#N)OC", "bond_dissociation_enthalpy_kcal_per_mol": 89.8}
{"bond": "C-O", "radicals_formed": "CCCC(N)([O])C#N + methyl radical ([CH3])", "bond_dissociation_enthalpy_kcal_per_mol": 84.8}
{"bond": "C-C", "radicals_formed": "[CH2]CC + CO[C](N)C#N", "bond_dissociation_enthalpy_kcal_per_mol": 77.2}
{"bond": "C-N", "radicals_formed": "CCC[C](C#N)OC + amino radical ([NH2])", "bond_dissociation_enthalpy_kcal_per_mol": 77.1}
{"bond": "C-O", "radicals_formed": "CCC[C](N)C#N + methoxy radical (C[O])", "bond_dissociation_enthalpy_kcal_per_mol": 73.4}

**CN(C)C(N)(C#N)CN**

{"bond": "C-C", "radicals_formed": "CN(C)[C](N)CN + [C]#N", "bond_dissociation_enthalpy_kcal_per_mol": 110.8}
{"bond": "N-H", "radicals_formed": "CN(C)C([NH])(C#N)CN + hydrogen atom ([H])", "bond_dissociation_enthalpy_kcal_per_mol": 103.0}
{"bond": "N-H", "radicals_formed": "CN(C)C(N)(C#N)C[NH] + hydrogen atom ([H])", "bond_dissociation_enthalpy_kcal_per_mol": 102.3}
{"bond": "C-H", "radicals_formed": "[CH2]N(C)C(N)(C#N)CN + hydrogen atom ([H])", "bond_dissociation_enthalpy_kcal_per_mol": 94.0}
{"bond": "C-H", "radicals_formed": "CN(C)C(N)(C#N)[CH]N + hydrogen atom ([H])", "bond_dissociation_enthalpy_kcal_per_mol": 91.6}
{"bond": "C-N", "radicals_formed": "[CH2]C(N)(C#N)N(C)C + amino radical ([NH2])", "bond_dissociation_enthalpy_kcal_per_mol": 87.5}
{"bond": "C-N", "radicals_formed": "methyl radical ([CH3]) + C[N]C(N)(C#N)CN", "bond_dissociation_enthalpy_kcal_per_mol": 78.5}
{"bond": "C-N", "radicals_formed": "CN(C)[C](C#N)CN + amino radical ([NH2])", "bond_dissociation_enthalpy_kcal_per_mol": 71.7}
{"bond": "C-C", "radicals_formed": "CN(C)[C](N)C#N + [CH2]N", "bond_dissociation_enthalpy_kcal_per_mol": 65.7}
{"bond": "C-N", "radicals_formed": "C[N]C + N#C[C](N)CN", "bond_dissociation_enthalpy_kcal_per_mol": 63.5}

**COC(=O)C(C)(N)C#N**

{"bond": "C-H", "radicals_formed": "[CH2]C(N)(C#N)C(=O)OC + hydrogen atom ([H])", "bond_dissociation_enthalpy_kcal_per_mol": 103.7}
{"bond": "N-H", "radicals_formed": "COC(=O)C(C)([NH])C#N + hydrogen atom ([H])", "bond_dissociation_enthalpy_kcal_per_mol": 103.0}
{"bond": "C-O", "radicals_formed": "methoxy radical (C[O]) + CC(N)([C]=O)C#N", "bond_dissociation_enthalpy_kcal_per_mol": 100.4}
{"bond": "C-H", "radicals_formed": "[CH2]OC(=O)C(C)(N)C#N + hydrogen atom ([H])", "bond_dissociation_enthalpy_kcal_per_mol": 100.3}
{"bond": "C-C", "radicals_formed": "COC(=O)[C](C)N + [C]#N", "bond_dissociation_enthalpy_kcal_per_mol": 95.0}
{"bond": "C-O", "radicals_formed": "methyl radical ([CH3]) + CC(N)(C#N)C([O])=O", "bond_dissociation_enthalpy_kcal_per_mol": 89.5}
{"bond": "C-C", "radicals_formed": "CO[C]=O + C[C](N)C#N", "bond_dissociation_enthalpy_kcal_per_mol": 72.8}
{"bond": "C-N", "radicals_formed": "COC(=O)[C](C)C#N + amino radical ([NH2])", "bond_dissociation_enthalpy_kcal_per_mol": 72.7}
{"bond": "C-C", "radicals_formed": "COC(=O)[C](N)C#N + methyl radical ([CH3])", "bond_dissociation_enthalpy_kcal_per_mol": 65.0}